## Calculated conformers (gas phase, atoms numbered as in the SMILES, hydrogens last, ±0.4 kJ/mol)

### C[C@@H]1CCO[C@](/N=C/c2ccc([C@H](N)C=O)cn2)(C(N)=O)O1

conformer: shape, relative energy (kJ/mol)
- 1: O5-C6-N7-C8 165°; N7-C8-C9-C10 -9°; C11-C12-C13-N14 -133°; C12-C13-N14-H35 25°; C12-C13-C15-O16 114°; C1 on C2 equatorial; N7 on C6 axial; C19 on C6 equatorial, 0.0
- 2: O5-C6-N7-C8 165°; N7-C8-C9-C10 -7°; C11-C12-C13-N14 -9°; C12-C13-N14-H35 -66°; C12-C13-C15-O16 -114°; C1 on C2 equatorial; N7 on C6 axial; C19 on C6 equatorial, 2.9
- 3: O5-C6-N7-C8 179°; N7-C8-C9-C10 -7°; C11-C12-C13-N14 75°; C12-C13-N14-H35 -163°; C12-C13-C15-O16 123°; C1 on C2 equatorial; N7 on C6 axial; C19 on C6 equatorial, 12.1
- 4: O5-C6-N7-C8 170°; N7-C8-C9-C10 -166°; C11-C12-C13-N14 80°; C12-C13-N14-H35 -159°; C12-C13-C15-O16 124°; C1 on C2 equatorial; N7 on C6 axial; C19 on C6 equatorial, 15.1
- 5: O5-C6-N7-C8 129°; N7-C8-C9-C10 1°; C11-C12-C13-N14 73°; C12-C13-N14-H35 -46°; C12-C13-C15-O16 122°, 19.4

### C[C@@H]1CCO[C@@H](OC(=O)c2ccnc(C(F)(F)F)c2)S1

- 1: O5-C6-O7-C8 -87°; C6-O7-C8-O9 -4°; O7-C8-C10-C11 -178°; N13-C14-C15-F16 179°; C1 on C2 equatorial; O7 on C6 axial, 0.0
- 2: O5-C6-O7-C8 -82°; C6-O7-C8-O9 -2°; O7-C8-C10-C11 5°; N13-C14-C15-F16 -60°; C1 on C2 equatorial; O7 on C6 axial, 1.7
- 3: O5-C6-O7-C8 -85°; C6-O7-C8-O9 -2°; O7-C8-C10-C11 4°; N13-C14-C15-F16 -179°; C1 on C2 equatorial; O7 on C6 axial, 1.7
- 4: O5-C6-O7-C8 -85°; C6-O7-C8-O9 -3°; O7-C8-C10-C11 0°; N13-C14-C15-F16 -60°; C1 on C2 axial; O7 on C6 equatorial, 13.7
- 5: O5-C6-O7-C8 80°; C6-O7-C8-O9 -7°; O7-C8-C10-C11 178°; N13-C14-C15-F16 60°; C1 on C2 equatorial; O7 on C6 axial, 14.3

### C[C@@H]1CCO[C@H](OC(=O)c2ccnc(C(F)(F)F)c2)S1

- 1: O5-C6-O7-C8 85°; C6-O7-C8-O9 5°; O7-C8-C10-C11 3°; N13-C14-C15-F16 -61°; C1 on C2 equatorial; O7 on C6 equatorial, 0.0
- 2: O5-C6-O7-C8 85°; C6-O7-C8-O9 5°; O7-C8-C10-C11 -180°; N13-C14-C15-F16 179°; C1 on C2 equatorial; O7 on C6 equatorial, 0.1
- 3: O5-C6-O7-C8 132°; C6-O7-C8-O9 1°; O7-C8-C10-C11 -175°; N13-C14-C15-F16 -178°; C1 on C2 equatorial; O7 on C6 equatorial, 3.3

### C[C@@H]1CCO[C@@]1(F)O[C@](C)(Br)CNS(=O)(=O)c1cc(C#N)sn1

- 1: O5-C6-O8-C9 -35°; C6-O8-C9-C10 -166°; O8-C9-C12-N13 -62°; C9-C12-N13-S14 -134°; C12-N13-S14-O15 -153°, 0.0
- 2: O5-C6-O8-C9 -74°; C6-O8-C9-C10 33°; O8-C9-C12-N13 -60°; C9-C12-N13-S14 -127°; C12-N13-S14-O15 -171°, 3.4
- 3: O5-C6-O8-C9 -73°; C6-O8-C9-C10 34°; O8-C9-C12-N13 -172°; C9-C12-N13-S14 -106°; C12-N13-S14-O15 -20°, 7.0
- 4: O5-C6-O8-C9 -61°; C6-O8-C9-C10 -59°; O8-C9-C12-N13 -86°; C9-C12-N13-S14 -149°; C12-N13-S14-O15 47°; hydrogen bond N13-H···O5 1.93 Å, 9.5
- 5: O5-C6-O8-C9 -41°; C6-O8-C9-C10 -163°; O8-C9-C12-N13 -179°; C9-C12-N13-S14 157°; C12-N13-S14-O15 155°, 10.6

### C[C@@H]1CCO[C@]1(F)O[C@](C)(Br)CNS(=O)(=O)c1cc(C#N)sn1

- 1: O5-C6-O8-C9 39°; C6-O8-C9-C10 39°; O8-C9-C12-N13 175°; C9-C12-N13-S14 151°; C12-N13-S14-O15 178°, 0.0
- 2: O5-C6-O8-C9 38°; C6-O8-C9-C10 40°; O8-C9-C12-N13 54°; C9-C12-N13-S14 -150°; C12-N13-S14-O15 -162°, 0.8
- 3: O5-C6-O8-C9 39°; C6-O8-C9-C10 38°; O8-C9-C12-N13 -64°; C9-C12-N13-S14 -159°; C12-N13-S14-O15 -177°, 3.4
- 4: O5-C6-O8-C9 42°; C6-O8-C9-C10 38°; O8-C9-C12-N13 -67°; C9-C12-N13-S14 127°; C12-N13-S14-O15 179°, 5.2
- 5: O5-C6-O8-C9 71°; C6-O8-C9-C10 -159°; O8-C9-C12-N13 -177°; C9-C12-N13-S14 146°; C12-N13-S14-O15 -49°, 8.5

### C[C@@H]1CCO[C@@]2(/C=C/c3c[nH]cn3)N[C@H](/C=N/O)C[C@@H]2C1

- 1: O5-C6-C7-C8 4°; C7-C8-C9-C10 -179°; N14-C15-C16-N17 119°; C16-N17-O18-H38 180°, 0.0
- 2: O5-C6-C7-C8 1°; C7-C8-C9-C10 -178°; N14-C15-C16-N17 0°; C16-N17-O18-H38 177°, 2.0
- 3: O5-C6-C7-C8 97°; C7-C8-C9-C10 180°; N14-C15-C16-N17 127°; C16-N17-O18-H38 179°, 3.1
- 4: O5-C6-C7-C8 22°; C7-C8-C9-C10 -180°; N14-C15-C16-N17 119°; C16-N17-O18-H38 179°, 5.5